Relaxed molecules: calculated positions (Å); atoms in the order of the SMILES, hydrogens last

# C=C[C@@H](C[C@H](C=C)[N+](=O)[O-])c1ccc(Cl)cc1

atom	x (Å)	y (Å)	z (Å)
C1	-0.08	3.46	0.35
C2	-0.67	2.40	0.93
C3	-0.77	1.02	0.36
C4	-0.19	0.91	-1.06
C5	-0.39	-0.46	-1.70
C6	0.20	-0.53	-3.07
C7	1.14	-1.41	-3.40
N8	-1.87	-0.72	-1.80
O9	-2.54	0.08	-2.43
O10	-2.31	-1.71	-1.23
C11	-0.12	0.01	1.29
C12	-0.80	-1.12	1.72
C13	-0.19	-2.06	2.54
C14	1.12	-1.85	2.94
Cl15	1.89	-3.01	3.97
C16	1.82	-0.73	2.54
C17	1.20	0.20	1.72
H18	-0.06	4.41	0.86
H19	0.38	3.40	-0.62
H20	-1.11	2.52	1.91
H21	-1.84	0.77	0.31
H22	-0.64	1.66	-1.71
H23	0.89	1.10	-1.03
H24	-0.01	-1.26	-1.06
H25	-0.18	0.18	-3.79
H26	1.52	-2.13	-2.68
H27	1.57	-1.43	-4.39
H28	-1.82	-1.29	1.39
H29	-0.72	-2.94	2.87
H30	2.84	-0.58	2.87
H31	1.74	1.09	1.41

Bonds of each atom but hydrogen, with their lengths:
C1: C2 1.34, H18 1.08, H19 1.08
C2: C1 1.34, C3 1.50, H20 1.08
C3: C2 1.50, C4 1.54, C11 1.52, H21 1.10
C4: C3 1.54, C5 1.53, H22 1.09, H23 1.10
C5: C4 1.53, C6 1.49, N8 1.51, H24 1.09
C6: C5 1.49, C7 1.33, H25 1.08
C7: C6 1.33, H26 1.09, H27 1.08
N8: C5 1.51, O9 1.22, O10 1.22
O9: N8 1.22
O10: N8 1.22
C11: C3 1.52, C12 1.39, C17 1.40
C12: C11 1.39, C13 1.39, H28 1.09
C13: C12 1.39, C14 1.39, H29 1.08
C14: C13 1.39, Cl15 1.73, C16 1.38
Cl15: C14 1.73
C16: C14 1.38, C17 1.39, H30 1.08
C17: C11 1.40, C16 1.39, H31 1.09

Double bonds: C1=C2, C6=C7, N8=O9
Aromatic bonds: C11:C12, C11:C17, C12:C13, C13:C14, C14:C16, C16:C17

C3 [C@@H]: H21, C4, C11 clockwise seen from C2
C5 [C@H]: H24, C6, N8 anticlockwise seen from C4

# NC(=O)[C@@H]1CC[C@@H](c2cccs2)C1=O

atom	x (Å)	y (Å)	z (Å)
N1	3.72	0.33	-0.47
C2	3.11	0.49	0.73
O3	3.67	0.41	1.80
C4	1.63	0.86	0.64
C5	0.88	0.82	1.96
C6	-0.58	0.62	1.55
C7	-0.50	-0.39	0.40
C8	-1.67	-0.50	-0.52
C9	-2.19	-1.62	-1.09
C10	-3.25	-1.35	-1.99
C11	-3.53	-0.02	-2.08
S12	-2.49	0.91	-1.08
C13	0.81	-0.02	-0.30
O14	1.13	-0.37	-1.41
H15	4.66	-0.02	-0.45
H16	3.15	0.14	-1.28
H17	1.58	1.86	0.20
H18	1.24	-0.03	2.55
H19	1.04	1.71	2.56
H20	-1.00	1.56	1.18
H21	-1.21	0.27	2.36
H22	-0.32	-1.39	0.83
H23	-1.80	-2.61	-0.88
H24	-3.79	-2.11	-2.53
H25	-4.28	0.47	-2.67

Bonds of each atom but hydrogen, with their lengths:
N1: C2 1.36, H15 1.00, H16 1.01
C2: N1 1.36, O3 1.21, C4 1.53
O3: C2 1.21
C4: C2 1.53, C5 1.52, C13 1.53, H17 1.09
C5: C4 1.52, C6 1.53, H18 1.10, H19 1.09
C6: C5 1.53, C7 1.53, H20 1.09, H21 1.08
C7: C6 1.53, C8 1.49, C13 1.53, H22 1.10
C8: C7 1.49, C9 1.36, S12 1.72
C9: C8 1.36, C10 1.42, H23 1.08
C10: C9 1.42, C11 1.36, H24 1.08
C11: C10 1.36, S12 1.72, H25 1.07
S12: C8 1.72, C11 1.72
C13: C4 1.53, C7 1.53, O14 1.21
O14: C13 1.21

Double bonds: C2=O3, C13=O14
Aromatic bonds: C8:C9, C8:S12, C9:C10, C10:C11, C11:S12

C7 [C@@H]: H22, C8, C13 clockwise seen from C6

# C[S@@](=O)[C@@H](CF)C(=O)O

atom	x (Å)	y (Å)	z (Å)
C1	0.38	-0.26	2.15
S2	1.17	-0.50	0.55
O3	0.79	-1.88	0.09
C4	0.08	0.61	-0.40
C5	0.54	0.60	-1.85
F6	1.81	1.13	-1.92
C7	-1.40	0.21	-0.33
O8	-2.26	1.04	-0.28
O9	-1.66	-1.09	-0.39
H10	0.53	0.77	2.45
H11	-0.67	-0.52	2.09
H12	0.89	-0.93	2.84
H13	0.18	1.61	0.02
H14	-0.13	1.23	-2.44
H15	0.57	-0.41	-2.25
H16	-0.82	-1.61	-0.31

Bonds of each atom but hydrogen, with their lengths:
C1: S2 1.80, H10 1.08, H11 1.08, H12 1.09
S2: C1 1.80, O3 1.50, C4 1.82
O3: S2 1.50
C4: S2 1.82, C5 1.52, C7 1.53, H13 1.09
C5: C4 1.52, F6 1.38, H14 1.09, H15 1.09
F6: C5 1.38
C7: C4 1.53, O8 1.20, O9 1.33
O8: C7 1.20
O9: C7 1.33, H16 0.99

Double bonds: S2=O3, C7=O8

C4 [C@@H]: H13, C5, C7 clockwise seen from S2

# N#CCB[C@@H]1CO1

atom	x (Å)	y (Å)	z (Å)
N1	-0.38	3.17	-1.77
C2	-0.44	2.05	-1.50
C3	-0.50	0.64	-1.12
B4	-0.72	0.38	0.41
C5	-0.22	-0.95	1.01
C6	1.25	-1.19	0.90
O7	0.35	-1.92	0.10
H8	0.37	0.11	-1.51
H9	-1.36	0.19	-1.61
H10	-1.28	1.17	1.10
H11	-0.68	-1.41	1.88
H12	1.73	-1.75	1.70
H13	1.87	-0.48	0.38

Bonds of each atom but hydrogen, with their lengths:
N1: C2 1.15
C2: N1 1.15, C3 1.46
C3: C2 1.46, B4 1.57, H8 1.09, H9 1.09
B4: C3 1.57, C5 1.54, H10 1.19
C5: B4 1.54, C6 1.49, O7 1.45, H11 1.09
C6: C5 1.49, O7 1.41, H12 1.09, H13 1.08
O7: C5 1.45, C6 1.41

Triple bond: N1#C2

# NC(=O)CC(=O)CCc1ccccc1

atom	x (Å)	y (Å)	z (Å)
N1	-0.19	-2.21	0.34
C2	-1.25	-1.64	0.96
O3	-1.29	-1.43	2.16
C4	-2.40	-1.28	0.03
C5	-1.95	-0.11	-0.82
O6	-1.65	-0.26	-1.99
C7	-1.81	1.23	-0.12
C8	-0.55	1.97	-0.58
C9	0.70	1.19	-0.27
C10	1.41	0.56	-1.28
C11	2.54	-0.21	-0.99
C12	2.95	-0.35	0.33
C13	2.24	0.27	1.35
C14	1.12	1.04	1.05
H15	0.67	-2.23	0.85
H16	-0.11	-2.12	-0.66
H17	-2.66	-2.11	-0.62
H18	-3.25	-1.00	0.66
H19	-2.71	1.81	-0.35
H20	-1.79	1.07	0.96
H21	-0.52	2.94	-0.08
H22	-0.62	2.15	-1.65
H23	1.08	0.66	-2.31
H24	3.09	-0.69	-1.78
H25	3.83	-0.94	0.57
H26	2.56	0.17	2.38
H27	0.57	1.51	1.85

Bonds of each atom but hydrogen, with their lengths:
N1: C2 1.35, H15 1.00, H16 1.01
C2: N1 1.35, O3 1.22, C4 1.52
O3: C2 1.22
C4: C2 1.52, C5 1.51, H17 1.09, H18 1.09
C5: C4 1.51, O6 1.22, C7 1.52
O6: C5 1.22
C7: C5 1.52, C8 1.53, H19 1.10, H20 1.09
C8: C7 1.53, C9 1.51, H21 1.09, H22 1.09
C9: C8 1.51, C10 1.39, C14 1.39
C10: C9 1.39, C11 1.40, H23 1.09
C11: C10 1.40, C12 1.39, H24 1.08
C12: C11 1.39, C13 1.39, H25 1.09
C13: C12 1.39, C14 1.39, H26 1.08
C14: C9 1.39, C13 1.39, H27 1.08

Double bonds: C2=O3, C5=O6
Aromatic bonds: C9:C10, C9:C14, C10:C11, C11:C12, C12:C13, C13:C14

# N#C[C@@H]1C=C([C@@H]2CO2)C1

atom	x (Å)	y (Å)	z (Å)
N1	2.13	3.25	0.38
C2	1.97	2.10	0.37
C3	1.76	0.66	0.34
C4	1.18	0.10	-0.94
C5	0.06	-0.34	-0.35
C6	-1.13	-1.06	-0.82
C7	-2.42	-0.87	-0.16
O8	-1.65	-2.04	0.09
C9	0.43	0.17	1.03
H10	2.65	0.16	0.71
H11	1.56	0.07	-1.95
H12	-1.12	-1.37	-1.85
H13	-3.33	-1.03	-0.73
H14	-2.50	-0.19	0.67
H15	-0.18	0.97	1.42
H16	0.58	-0.59	1.79

Bonds of each atom but hydrogen, with their lengths:
N1: C2 1.16
C2: N1 1.16, C3 1.46
C3: C2 1.46, C4 1.51, C9 1.58, H10 1.09
C4: C3 1.51, C5 1.34, H11 1.08
C5: C4 1.34, C6 1.47, C9 1.52
C6: C5 1.47, C7 1.46, O8 1.43, H12 1.08
C7: C6 1.46, O8 1.42, H13 1.09, H14 1.08
O8: C6 1.43, C7 1.42
C9: C3 1.58, C5 1.52, H15 1.08, H16 1.09

Double bond: C4=C5
Triple bond: N1#C2